## Effects of one substituent, computed (isolated molecules, 298.15 K, ±0.5 kcal/mol)

### Bond dissociation enthalpy

substituent  molecule           product                     bond dissociation enthalpy (kcal/mol)
tert-butyl   CC(C)(C)COC(=O)CO  CC(C)(C)[CH]OC(=O)CO + [H]  99.3
ethynyl      C#CCOC(=O)CO       C#C[CH]OC(=O)CO + [H]       87.9
hydroxy      O=C(CO)OCO         O=C(CO)O[CH]O + [H]         98.5
bromo        O=C(CO)OCBr        O=C(CO)O[CH]Br + [H]        99.9
cyclopropyl  O=C(CO)OCC1CC1     O=C(CO)O[CH]C1CC1 + [H]     96.9

### Deprotonation enthalpy

substituent  molecule              product               deprotonation enthalpy (kcal/mol)
amino        Nc1nc(O)c[nH]1        Nc1nc(O)c[n-]1        349.4
aminomethyl  NCc1nc(O)c[nH]1       NCc1nc(O)c[n-]1       347.1
cyano        N#Cc1nc(O)c[nH]1      N#Cc1nc(O)c[n-]1      328.2
isopropyl    CC(C)c1nc(O)c[nH]1    CC(C)c1nc(O)c[n-]1    348.2
acetoxy      CC(=O)Oc1nc(O)c[nH]1  CC(=O)Oc1nc(O)c[n-]1  342.9

### Hydrolysis of the C(=O)-O bond with O

substituent     molecule              product                   reaction enthalpy (kcal/mol)
2-furyl         CC(=O)OC(=O)Cc1ccco1  CC(=O)O + O=C(O)Cc1ccco1  -8.7
oxiranyl        CC(=O)OC(=O)CC1CO1    CC(=O)O + O=C(O)CC1CO1    -9.8
difluoromethyl  CC(=O)OC(=O)CC(F)F    CC(=O)O + O=C(O)CC(F)F    -10.9
ethynyl         C#CCC(=O)OC(C)=O      C#CCC(=O)O + CC(=O)O      -9.6
propynyl        CC#CCC(=O)OC(C)=O     CC#CCC(=O)O + CC(=O)O     -9.4